**Geometry, computed (gas phase, Å, at the energy minimum)**

C=C/C=C(\S)C(=O)Cc1ccccc1, C12H12OS

Rotational constants (GHz): 0.837, 0.415, 0.325

26
C=C/C=C(\S)C(=O)Cc1ccccc1
C 2.3277 -2.9415 -0.7074
C 1.0788 -2.7393 -1.1515
C 0.4818 -1.4247 -1.2206
C -0.7848 -1.1671 -1.6187
S -1.8843 -2.4432 -2.1070
C -1.3252 0.2216 -1.6438
O -2.4792 0.4368 -1.9656
C -0.4302 1.3768 -1.2317
C -0.2631 1.4494 0.2688
C -1.3794 1.3905 1.1036
C -1.2314 1.4632 2.4833
C 0.0339 1.5984 3.0462
C 1.1500 1.6630 2.2208
C 0.9999 1.5871 0.8397
H 2.7550 -3.9318 -0.6624
H 2.9429 -2.1145 -0.3783
H 0.4814 -3.5845 -1.4711
H 1.1031 -0.5968 -0.9061
H -2.8867 -1.5847 -2.3430
H 0.5437 1.3006 -1.7127
H -0.9209 2.2769 -1.5997
H -2.3656 1.2862 0.6695
H -2.1042 1.4138 3.1189
H 0.1481 1.6525 4.1193
H 2.1364 1.7713 2.6491
H 1.8723 1.6401 0.2002

C#Cc1cc2c(c(C(F)(F)F)c1C=C)NC[C@H]2[P@](C)CCl, C15H14ClF3NP

Rotational constants (GHz): 0.401, 0.184, 0.138

35
C#Cc1cc2c(c(C(F)(F)F)c1C=C)NC[C@H]2[P@](C)CCl
C -0.2342 4.2675 1.6732
C -0.1560 3.2524 1.0237
C -0.0822 2.0391 0.2717
C -0.7830 0.9097 0.7277
C -0.6957 -0.2656 0.0249
C 0.0463 -0.3399 -1.1682
C 0.7336 0.7804 -1.6446
C 1.4668 0.7323 -2.9566
F 2.7880 0.5608 -2.8105
F 1.0455 -0.2933 -3.7260
F 1.2878 1.8311 -3.6900
C 0.7013 1.9729 -0.8896
C 1.4695 3.1858 -1.2548
C 2.7988 3.2369 -1.3222
N -0.0279 -1.6251 -1.6731
C -1.1632 -2.3066 -1.0514
C -1.2679 -1.6242 0.3233
P -0.1982 -2.5243 1.5519
C -1.3152 -3.9233 1.9516
C -0.4444 -1.4798 3.0443
Cl -2.1408 -1.0845 3.4877
H -0.2974 5.1602 2.2442
H -1.3810 0.9813 1.6265
H 0.8897 4.0902 -1.3943
H 3.4107 2.3631 -1.1503
H 3.3020 4.1654 -1.5482
H 0.1228 -1.7612 -2.6555
H -2.0855 -2.1427 -1.6190
H -0.9760 -3.3780 -0.9919
H -2.2919 -1.5874 0.6930
H -2.3177 -3.5867 2.2128
H -0.8971 -4.4860 2.7858
H -1.3690 -4.5940 1.0951
H 0.0728 -0.5334 2.9094
H -0.0113 -1.9931 3.8997

CC(=O)N[C@H]1CC[C@H](Br)C1, C7H12BrNO

Rotational constants (GHz): 2.973, 0.409, 0.396

22
CC(=O)N[C@H]1CC[C@H](Br)C1
C -1.1684 2.7989 -1.4175
C -0.4815 1.6732 -0.6837
O 0.3646 1.8798 0.1732
N -0.8790 0.4214 -1.0202
C -0.3484 -0.7778 -0.3901
C 1.1926 -0.9246 -0.4909
C 1.6957 -0.9895 0.9527
C 0.5191 -1.5538 1.7305
Br 0.3906 -3.4980 1.4376
C -0.6802 -0.8620 1.1129
H -1.7037 2.4667 -2.3045
H -0.4221 3.5374 -1.6962
H -1.8735 3.2743 -0.7376
H -1.5683 0.3197 -1.7409
H -0.8205 -1.6103 -0.9076
H 1.6315 -0.0930 -1.0351
H 1.4324 -1.8461 -1.0189
H 1.8658 0.0241 1.3205
H 2.6059 -1.5707 1.0756
H 0.5925 -1.4517 2.8074
H -0.7218 0.1479 1.5226
H -1.6234 -1.3657 1.3103

C#CC[C@H]1CCC=C1SC, C9H12S

Rotational constants (GHz): 1.598, 0.870, 0.769

22
C#CC[C@H]1CCC=C1SC
C -2.0225 2.0808 -0.8618
C -1.1522 1.4223 -1.3740
C -0.0861 0.6260 -1.9792
C 0.9364 0.1045 -0.9543
C 1.5673 1.2152 -0.0892
C 0.8698 1.1430 1.2832
C 0.2565 -0.2310 1.2894
C 0.3001 -0.7986 0.0780
S -0.3099 -2.3404 -0.4546
C -1.0681 -2.9464 1.0554
H -2.7944 2.6568 -0.4160
H -0.5315 -0.2156 -2.5123
H 0.4370 1.2362 -2.7175
H 1.6988 -0.4358 -1.5199
H 2.6306 1.0128 0.0321
H 1.4658 2.1942 -0.5559
H 0.0967 1.9074 1.3816
H 1.5734 1.2857 2.1041
H -0.1940 -0.6691 2.1677
H -0.3227 -3.0565 1.8398
H -1.8574 -2.2723 1.3804
H -1.4936 -3.9190 0.8232